Calculated conformers (gas phase, atoms numbered as in the SMILES, hydrogens last, ±0.1 kcal/mol)

CSCC(=O)/C=C(/O)C(C)(C)C

conformer  shape                                                                                       ΔE (kcal/mol)
1          C1-S2-C3-C4 59°; S2-C3-C4-O5 -111°; C3-C4-C6-C7 -179°; C6-C7-O8-H19 -1°; C6-C7-C9-C10 -61°  0.00
2          C1-S2-C3-C4 -62°; S2-C3-C4-O5 106°; C3-C4-C6-C7 -180°; C6-C7-O8-H19 180°; C6-C7-C9-C10 61°  1.01
3          C1-S2-C3-C4 -180°; S2-C3-C4-O5 120°; C3-C4-C6-C7 179°; C6-C7-O8-H19 1°; C6-C7-C9-C10 61°    2.47

CSCC(=O)/C=C(\O)C(C)(C)C

conformer  shape                                                                                                                     ΔE (kcal/mol)
1          C1-S2-C3-C4 65°; S2-C3-C4-O5 -101°; C3-C4-C6-C7 -179°; C6-C7-O8-H19 0°; C6-C7-C9-C10 -1°; hydrogen bond O8-H···O5 1.64 Å  0.00
2          C1-S2-C3-C4 63°; S2-C3-C4-O5 -102°; C3-C4-C6-C7 -177°; C6-C7-O8-H19 0°; C6-C7-C9-C10 2°; hydrogen bond O8-H···O5 1.64 Å   0.01
3          C1-S2-C3-C4 -68°; S2-C3-C4-O5 3°; C3-C4-C6-C7 180°; C6-C7-O8-H19 0°; C6-C7-C9-C10 -2°; hydrogen bond O8-H···O5 1.64 Å     2.14
4          C1-S2-C3-C4 -179°; S2-C3-C4-O5 124°; C3-C4-C6-C7 179°; C6-C7-O8-H19 0°; C6-C7-C9-C10 -2°; hydrogen bond O8-H···O5 1.64 Å  2.33

O=C(CCF)C(=O)Cc1ccc(Cl)cc1

conformer  shape                                                                                     ΔE (kcal/mol)
1          O1-C2-C3-C4 1°; C2-C3-C4-F5 -180°; O1-C2-C6-O7 -167°; C2-C6-C8-C9 78°; C6-C8-C9-C10 -99°  0.00
2          O1-C2-C3-C4 18°; C2-C3-C4-F5 71°; O1-C2-C6-O7 -170°; C2-C6-C8-C9 79°; C6-C8-C9-C10 81°    0.02
3          O1-C2-C3-C4 -120°; C2-C3-C4-F5 58°; O1-C2-C6-O7 -155°; C2-C6-C8-C9 76°; C6-C8-C9-C10 83°  0.02
4          O1-C2-C3-C4 17°; C2-C3-C4-F5 71°; O1-C2-C6-O7 163°; C2-C6-C8-C9 -77°; C6-C8-C9-C10 95°    0.06

NC/C=C/C(=O)CC(F)F

conformer  shape                                                                                      ΔE (kcal/mol)
1          H11-N1-C2-C3 -70°; N1-C2-C3-C4 -5°; C3-C4-C5-O6 -1°; C4-C5-C7-C8 170°; C5-C7-C8-F9 -74°    0.00
2          H11-N1-C2-C3 -173°; N1-C2-C3-C4 5°; C3-C4-C5-O6 -178°; C4-C5-C7-C8 167°; C5-C7-C8-F9 170°  0.10
3          H11-N1-C2-C3 -58°; N1-C2-C3-C4 -1°; C3-C4-C5-O6 170°; C4-C5-C7-C8 104°; C5-C7-C8-F9 -67°   0.20
4          H11-N1-C2-C3 -70°; N1-C2-C3-C4 -5°; C3-C4-C5-O6 -4°; C4-C5-C7-C8 138°; C5-C7-C8-F9 -70°    0.24
5          H11-N1-C2-C3 -173°; N1-C2-C3-C4 3°; C3-C4-C5-O6 169°; C4-C5-C7-C8 105°; C5-C7-C8-F9 175°   0.32

19
NC/C=C/C(=O)CC(F)F conformer 1, 0.00 kcal/mol
N 1.980 2.539 0.158
C 1.214 2.431 -1.075
C 0.311 1.243 -1.085
C 0.268 0.302 -0.139
C -0.667 -0.840 -0.253
O -1.435 -0.978 -1.184
C -0.591 -1.866 0.859
C -1.723 -2.853 0.809
F -2.870 -2.256 1.223
F -1.474 -3.874 1.676
H 1.369 2.782 0.927
H 2.660 3.282 0.081
H 0.607 3.317 -1.300
H 1.915 2.329 -1.907
H -0.363 1.146 -1.929
H 0.930 0.344 0.716
H 0.357 -2.401 0.767
H -0.590 -1.374 1.833
H -1.898 -3.273 -0.177

19
NC/C=C/C(=O)CC(F)F conformer 2, 0.10 kcal/mol
N -2.258 -2.475 -0.176
C -2.423 -1.047 -0.397
C -1.137 -0.296 -0.265
C 0.059 -0.862 -0.071
C 1.322 -0.112 0.051
O 2.377 -0.702 0.188
C 1.294 1.403 -0.035
C 2.591 2.012 0.423
F 2.596 3.339 0.112
F 2.685 1.924 1.774
H -3.117 -2.962 -0.387
H -2.047 -2.659 0.796
H -2.802 -0.899 -1.411
H -3.155 -0.574 0.270
H -1.224 0.782 -0.333
H 0.159 -1.938 -0.021
H 0.489 1.823 0.566
H 1.118 1.691 -1.073
H 3.474 1.551 -0.009

19
NC/C=C/C(=O)CC(F)F conformer 3, 0.20 kcal/mol
N 0.171 2.523 2.228
C -0.857 1.610 1.769
C -0.453 0.500 0.841
C 0.786 0.293 0.384
C 1.167 -0.757 -0.574
O 2.275 -0.758 -1.078
C 0.183 -1.843 -0.977
C -0.356 -1.566 -2.357
F -1.127 -0.443 -2.334
F -1.157 -2.587 -2.751
H 0.906 2.026 2.711
H 0.598 3.006 1.449
H -1.337 1.163 2.643
H -1.640 2.192 1.277
H -1.261 -0.150 0.524
H 1.601 0.948 0.663
H 0.736 -2.780 -1.018
H -0.656 -1.952 -0.295
H 0.422 -1.425 -3.105

19
NC/C=C/C(=O)CC(F)F conformer 4, 0.24 kcal/mol
N 0.232 -0.807 3.056
C -0.389 0.488 2.824
C -0.423 0.856 1.379
C 0.132 0.146 0.391
C 0.016 0.596 -1.013
O -0.636 1.566 -1.347
C 0.777 -0.198 -2.062
C -0.066 -0.411 -3.290
F -1.074 -1.279 -3.001
F 0.683 -0.986 -4.268
H -0.365 -1.546 2.708
H 0.346 -0.967 4.047
H -1.413 0.568 3.211
H 0.191 1.248 3.355
H -0.952 1.765 1.116
H 0.685 -0.758 0.602
H 1.105 -1.166 -1.688
H 1.658 0.381 -2.344
H -0.508 0.502 -3.679

CCCSSC[C@@H]1CO1

conformer  shape                                                                                     ΔE (kcal/mol)
1          C1-C2-C3-S4 -64°; C2-C3-S4-S5 -63°; C3-S4-S5-C6 -92°; S4-S5-C6-C7 70°; S5-C6-C7-C8 -99°   0.00
2          C1-C2-C3-S4 66°; C2-C3-S4-S5 68°; C3-S4-S5-C6 87°; S4-S5-C6-C7 69°; S5-C6-C7-C8 -98°      0.21
3          C1-C2-C3-S4 -177°; C2-C3-S4-S5 -66°; C3-S4-S5-C6 95°; S4-S5-C6-C7 68°; S5-C6-C7-C8 -98°   0.24
4          C1-C2-C3-S4 178°; C2-C3-S4-S5 -180°; C3-S4-S5-C6 -92°; S4-S5-C6-C7 68°; S5-C6-C7-C8 -99°  0.54

CP(C)C(=O)CC(=O)c1ccc(C(F)(F)F)cc1

conformer  shape                                                                                             ΔE (kcal/mol)
1          C1-P2-C4-O5 -134°; P2-C4-C6-C7 50°; C4-C6-C7-O8 -108°; C6-C7-C9-C10 -179°; C11-C12-C13-F14 -34°   0.00
2          C1-P2-C4-O5 -127°; P2-C4-C6-C7 -102°; C4-C6-C7-O8 100°; C6-C7-C9-C10 -174°; C11-C12-C13-F14 -48°  0.43
3          C1-P2-C4-O5 -128°; P2-C4-C6-C7 -101°; C4-C6-C7-O8 101°; C6-C7-C9-C10 4°; C11-C12-C13-F14 151°     0.45
4          C1-P2-C4-O5 23°; P2-C4-C6-C7 103°; C4-C6-C7-O8 -100°; C6-C7-C9-C10 175°; C11-C12-C13-F14 -33°     0.46
5          C1-P2-C4-O5 -128°; P2-C4-C6-C7 -99°; C4-C6-C7-O8 104°; C6-C7-C9-C10 1°; C11-C12-C13-F14 -44°      0.51